**Calculated vibrations (gas phase, harmonic)**

O[C@H](c1nnc(OCn2cccc2)o1)[C@H](F)c1ccccc1, C15H14FN3O3

Frequencies (harmonic, cm-1): 20, 34, 44, 50, 67, 86, 89, 111, 128, 157, 196, 214, 238, 259, 301, 320, 349, 368, 384, 412, 442, 462, 507, 581, 597, 620, 624, 628, 647, 691, 704, 712, 719, 736, 743, 760, 763, 782, 855, 866, 884, 890, 892, 944, 959, 987, 994, 995, 1011, 1017, 1025, 1042, 1049, 1062, 1070, 1076, 1096, 1112, 1112, 1115, 1128, 1175, 1201, 1232, 1249, 1281, 1285, 1304, 1318, 1327, 1334, 1347, 1359, 1398, 1402, 1434, 1440, 1441, 1484, 1489, 1500, 1535, 1536, 1573, 1618, 1633, 1656, 1670, 3061, 3086, 3109, 3180, 3181, 3187, 3195, 3204, 3210, 3246, 3256, 3269, 3280, 3752
Zero-point energy: 730.7 kJ/mol
Entropy at 298.15 K (vibrations below 60 cm^-1 counted as 60): 585.3 J/(mol K)
Rotational constants (GHz): 0.446, 0.243, 0.193

O[C@H](c1nnc(OCn2cccc2)o1)[C@@H](F)c1ccccc1, C15H14FN3O3

Frequencies (harmonic, cm-1): 26, 30, 52, 57, 66, 85, 92, 108, 134, 146, 204, 221, 239, 243, 270, 339, 359, 376, 383, 398, 411, 467, 529, 581, 614, 622, 628, 629, 643, 708, 710, 714, 722, 741, 748, 762, 774, 807, 857, 867, 874, 884, 893, 931, 954, 974, 988, 994, 998, 1016, 1018, 1039, 1048, 1052, 1076, 1089, 1094, 1106, 1111, 1115, 1129, 1175, 1199, 1218, 1226, 1285, 1288, 1305, 1319, 1324, 1332, 1353, 1368, 1388, 1405, 1433, 1438, 1442, 1470, 1488, 1500, 1534, 1536, 1571, 1616, 1634, 1655, 1662, 3079, 3096, 3111, 3167, 3183, 3184, 3192, 3200, 3207, 3246, 3256, 3268, 3278, 3800
Zero-point energy: 730.8 kJ/mol
Entropy at 298.15 K (vibrations below 60 cm^-1 counted as 60): 585.8 J/(mol K)
Rotational constants (GHz): 0.449, 0.238, 0.191